## Conformers (calculated, isolated molecules, atoms numbered as in the SMILES, hydrogens last, ±0.4 kJ/mol)

### COC(=O)c1cccc(C(F)F)c1

conformer: shape | ΔE (kJ/mol)
1: C1-O2-C3-O4 0°; O2-C3-C5-C6 0°; C8-C9-C10-F11 -59° | 0.00
2: C1-O2-C3-O4 0°; O2-C3-C5-C6 -180°; C8-C9-C10-F11 -32° | 1.18
3: C1-O2-C3-O4 0°; O2-C3-C5-C6 -1°; C8-C9-C10-F11 -121° | 1.87

### O=C(O)c1cccc2nccnc12

1: O1-C2-O3-H14 180°; O1-C2-C4-C5 0°; hydrogen bond O3-H···N12 1.75 Å | 0.00
2: O1-C2-O3-H14 -2°; O1-C2-C4-C5 -39° | 24.08
3: O1-C2-O3-H14 1°; O1-C2-C4-C5 -136° | 26.05
4: O1-C2-O3-H14 0°; O1-C2-C4-C5 179° | 30.25

### C[C@H]1[C@H](C(F)(F)F)CC[C@](Cl)(NN)[C@H]1C(F)(F)F

1: C2-C3-C4-F5 -60°; C9-C10-N12-N13 -70°; C10-N12-N13-H29 142°; C10-C14-C15-F16 -180°; C1 on C2 axial; C4 on C3 axial; Cl11 on C10 axial; N12 on C10 equatorial; C15 on C14 equatorial | 0.00
2: C2-C3-C4-F5 -50°; C9-C10-N12-N13 63°; C10-N12-N13-H29 37°; C10-C14-C15-F16 84° | 1.80
3: C2-C3-C4-F5 71°; C9-C10-N12-N13 58°; C10-N12-N13-H29 -158°; C10-C14-C15-F16 -38° | 2.65
4: C2-C3-C4-F5 -63°; C9-C10-N12-N13 158°; C10-N12-N13-H29 -31°; C10-C14-C15-F16 56° | 11.40
5: C2-C3-C4-F5 176°; C9-C10-N12-N13 -66°; C10-N12-N13-H29 144°; C10-C14-C15-F16 -64° | 15.57

### C[C@H]1[C@@H](C(F)(F)F)CC[C@@](Cl)(NN)[C@H]1C(F)(F)F

1: C2-C3-C4-F5 -165°; C9-C10-N12-N13 -55°; C10-N12-N13-H29 159°; C10-C14-C15-F16 164°; C1 on C2 axial; C4 on C3 equatorial; Cl11 on C10 equatorial; N12 on C10 axial; C15 on C14 equatorial | 0.00
2: C2-C3-C4-F5 78°; C9-C10-N12-N13 -165°; C10-N12-N13-H29 33°; C10-C14-C15-F16 -51°; C1 on C2 axial; C4 on C3 equatorial; Cl11 on C10 equatorial; N12 on C10 axial; C15 on C14 equatorial | 13.45
3: C2-C3-C4-F5 -178°; C9-C10-N12-N13 -59°; C10-N12-N13-H29 -37°; C10-C14-C15-F16 -83°; C1 on C2 equatorial; C4 on C3 axial; Cl11 on C10 axial; N12 on C10 equatorial; C15 on C14 axial | 26.95

### COc1ccc(/C=C\Cc2cccs2)cc1

1: C1-O2-C3-C4 180°; C5-C6-C7-C8 -145°; C7-C8-C9-C10 -103°; C8-C9-C10-C11 18° | 0.00
2: C1-O2-C3-C4 179°; C5-C6-C7-C8 -139°; C7-C8-C9-C10 -116°; C8-C9-C10-C11 -139° | 2.13
3: C1-O2-C3-C4 -180°; C5-C6-C7-C8 -140°; C7-C8-C9-C10 134°; C8-C9-C10-C11 124° | 3.63
4: C1-O2-C3-C4 -1°; C5-C6-C7-C8 -142°; C7-C8-C9-C10 -103°; C8-C9-C10-C11 134° | 3.94

### C#C/C=C/C=C/CF

1: C3-C4-C5-C6 -180°; C5-C6-C7-F8 0° | 0.00
2: C3-C4-C5-C6 30°; C5-C6-C7-F8 -123° | 12.88